**Effects of one substituent (computed, gas phase, 298.15 K, ±0.02 eV)**

Bond dissociation enthalpy

| substituent | molecule | product | bond dissociation enthalpy (eV) |
| --- | --- | --- | --- |
| H | CC#CC(C)O | CC#C[CH]C + [OH] | 3.587 |
| carboxymethyl | CC#CC(O)CCC(=O)O | CC#C[CH]CCC(=O)O + [OH] | 3.613 |
| dihydroxyboryl | CC#CC(O)CB(O)O | CC#C[CH]CB(O)O + [OH] | 3.622 |
| formyl | CC#CC(O)CC=O | CC#C[CH]CC=O + [OH] | 3.626 |
| acetyl | CC#CC(O)CC(C)=O | CC#C[CH]CC(C)=O + [OH] | 3.636 |
| methoxy | CC#CC(O)COC | CC#C[CH]COC + [OH] | 3.641 |
| carboxy | CC#CC(O)CC(=O)O | CC#C[CH]CC(=O)O + [OH] | 3.642 |

| substituent | molecule | product | bond dissociation enthalpy (eV) |
| --- | --- | --- | --- |
| tert-butyl | CC(C)(C)CC(N)OC(F)(F)F | CC(C)(C)C[C](N)OC(F)(F)F + [H] | 4.176 |
| 4-pyridyl | NC(Cc1ccncc1)OC(F)(F)F | N[C](Cc1ccncc1)OC(F)(F)F + [H] | 4.179 |
| 2-oxopropyl | CC(=O)CCC(N)OC(F)(F)F | CC(=O)CC[C](N)OC(F)(F)F + [H] | 4.181 |
| carboxymethyl | NC(CCC(=O)O)OC(F)(F)F | N[C](CCC(=O)O)OC(F)(F)F + [H] | 4.185 |
| 2-thienyl | NC(Cc1cccs1)OC(F)(F)F | N[C](Cc1cccs1)OC(F)(F)F + [H] | 4.188 |
| H | CC(N)OC(F)(F)F | C[C](N)OC(F)(F)F + [H] | 4.215 |
| hydroxy | NC(CO)OC(F)(F)F | N[C](CO)OC(F)(F)F + [H] | 4.267 |

Deprotonation enthalpy

| substituent | molecule | product | deprotonation enthalpy (eV) |
| --- | --- | --- | --- |
| methylsulfonyl | CS(=O)(=O)c1cccc(OCC=O)c1 | CS(=O)(=O)c1cccc(O[CH-]C=O)c1 | 14.827 |
| carbamoyl | NC(=O)c1cccc(OCC=O)c1 | NC(=O)c1cccc(O[CH-]C=O)c1 | 14.885 |
| nitro | O=CCOc1cccc([N+](=O)[O-])c1 | O=C[CH-]Oc1cccc([N+](=O)[O-])c1 | 14.940 |
| cyano | N#Cc1cccc(OCC=O)c1 | N#Cc1cccc(O[CH-]C=O)c1 | 14.956 |
| trifluoromethyl | O=CCOc1cccc(C(F)(F)F)c1 | O=C[CH-]Oc1cccc(C(F)(F)F)c1 | 15.078 |
| hydroxymethyl | O=CCOc1cccc(CO)c1 | O=C[CH-]Oc1cccc(CO)c1 | 15.108 |
| carboxy | O=CCOc1cccc(C(=O)O)c1 | O=C[CH-]Oc1cccc(C(=O)O)c1 | 15.155 |
| acetyl | CC(=O)c1cccc(OCC=O)c1 | CC(=O)c1cccc(O[CH-]C=O)c1 | 15.161 |
| chloro | O=CCOc1cccc(Cl)c1 | O=C[CH-]Oc1cccc(Cl)c1 | 15.178 |
| bromo | O=CCOc1cccc(Br)c1 | O=C[CH-]Oc1cccc(Br)c1 | 15.183 |
| methylthio | CSc1cccc(OCC=O)c1 | CSc1cccc(O[CH-]C=O)c1 | 15.190 |
| mercapto | O=CCOc1cccc(S)c1 | O=C[CH-]Oc1cccc(S)c1 | 15.199 |
| fluoro | O=CCOc1cccc(F)c1 | O=C[CH-]Oc1cccc(F)c1 | 15.223 |
| hydroxy | O=CCOc1cccc(O)c1 | O=C[CH-]Oc1cccc(O)c1 | 15.242 |
| vinyl | C=Cc1cccc(OCC=O)c1 | C=Cc1cccc(O[CH-]C=O)c1 | 15.318 |
| cyclopropyl | O=CCOc1cccc(C2CC2)c1 | O=C[CH-]Oc1cccc(C2CC2)c1 | 15.358 |
| H | O=CCOc1ccccc1 | O=C[CH-]Oc1ccccc1 | 15.364 |
| ethyl | CCc1cccc(OCC=O)c1 | CCc1cccc(O[CH-]C=O)c1 | 15.366 |
| methyl | Cc1cccc(OCC=O)c1 | Cc1cccc(O[CH-]C=O)c1 | 15.381 |
| dimethylamino | CN(C)c1cccc(OCC=O)c1 | CN(C)c1cccc(O[CH-]C=O)c1 | 15.384 |